Enthalpies of homolysis, calculated (gas phase, 298.15 K, ±2 kJ/mol)

CN(C)C(C=O)CS

bond,radicals formed,enthalpy of homolysis (kJ/mol)
C-H,CN(C)C([CH]S)C=O + hydrogen atom ([H]),387
C-H,[CH2]N(C)C(C=O)CS + hydrogen atom ([H]),386
C-H,CN(C)C([C]=O)CS + hydrogen atom ([H]),368
S-H,CN(C)C(C=O)C[S] + hydrogen atom ([H]),365
C-N,methyl radical ([CH3]) + C[N]C(C=O)CS,329
C-H,CN(C)[C](C=O)CS + hydrogen atom ([H]),324
C-S,[CH2]C(C=O)N(C)C + sulfanyl radical ([SH]),315
C-C,CN(C)[CH]CS + formyl radical ([CH]=O),303
C-N,C[N]C + O=C[CH]CS,285
C-C,CN(C)[CH]C=O + [CH2]S,247

CN(C)CCC=O

bond,radicals formed,enthalpy of homolysis (kJ/mol)
C-H,[CH2]N(C)CCC=O + hydrogen atom ([H]),388
C-H,CN(C)C[CH]C=O + hydrogen atom ([H]),381
C-H,CN(C)[CH]CC=O + hydrogen atom ([H]),380
C-H,CN(C)CC[C]=O + hydrogen atom ([H]),375
C-C,[CH2]CN(C)C + formyl radical ([CH]=O),349
C-N,C[N]C + [CH2]CC=O,331
C-N,methyl radical ([CH3]) + C[N]CCC=O,327
C-C,[CH2]N(C)C + [CH2]C=O,312

COC(=O)C(C)C=O

bond,radicals formed,enthalpy of homolysis (kJ/mol)
C-H,[CH2]C(C=O)C(=O)OC + hydrogen atom ([H]),430
C-O,methoxy radical (C[O]) + CC([C]=O)C=O,420
C-H,[CH2]OC(=O)C(C)C=O + hydrogen atom ([H]),418
C-H,COC(=O)C(C)[C]=O + hydrogen atom ([H]),376
C-O,methyl radical ([CH3]) + CC(C=O)C([O])=O,372
C-H,COC(=O)[C](C)C=O + hydrogen atom ([H]),359
C-C,CO[C]=O + C[CH]C=O,340
C-C,COC(=O)[CH]C=O + methyl radical ([CH3]),337
C-C,C[CH]C(=O)OC + formyl radical ([CH]=O),312

COC(=O)C(C=O)CS(C)=O

bond,radicals formed,enthalpy of homolysis (kJ/mol)
C-H,[CH2]S(=O)CC(C=O)C(=O)OC + hydrogen atom ([H]),429
C-O,methoxy radical (C[O]) + CS(=O)CC([C]=O)C=O,424
C-H,[CH2]OC(=O)C(C=O)CS(C)=O + hydrogen atom ([H]),420
C-H,COC(=O)C([CH]S(C)=O)C=O + hydrogen atom ([H]),415
C-H,COC(=O)C([C]=O)CS(C)=O + hydrogen atom ([H]),383
C-O,methyl radical ([CH3]) + CS(=O)CC(C=O)C([O])=O,376
C-H,COC(=O)[C](C=O)CS(C)=O + hydrogen atom ([H]),359
C-C,CO[C]=O + CS(=O)C[CH]C=O,339
C-C,COC(=O)[CH]C=O + [CH2]S(C)=O,338
C-C,COC(=O)[CH]CS(C)=O + formyl radical ([CH]=O),316
C-S,[CH2]C(C=O)C(=O)OC + C[S]=O,234
C-S,COC(=O)C(C=O)C[S]=O + methyl radical ([CH3]),231

COC(=O)CC(C=O)c1ccco1

bond,radicals formed,enthalpy of homolysis (kJ/mol)
C-H,COC(=O)CC(C=O)c1c[c]co1 + hydrogen atom ([H]),502
C-H,COC(=O)CC(C=O)c1[c]cco1 + hydrogen atom ([H]),501
C-H,COC(=O)CC(C=O)c1cc[c]o1 + hydrogen atom ([H]),501
C-C,COC(=O)C[CH]C=O + [c]1ccco1,428
C-O,methoxy radical (C[O]) + O=[C]CC(C=O)c1ccco1,423
C-H,[CH2]OC(=O)CC(C=O)c1ccco1 + hydrogen atom ([H]),417
C-H,COC(=O)[CH]C(C=O)c1ccco1 + hydrogen atom ([H]),403
C-C,CO[C]=O + [CH2]C(C=O)c1ccco1,398
C-H,COC(=O)CC([C]=O)c1ccco1 + hydrogen atom ([H]),380
C-O,methyl radical ([CH3]) + [O]C(=O)CC(C=O)c1ccco1,370
C-H,COC(=O)C[C](C=O)c1ccco1 + hydrogen atom ([H]),324
C-C,COC(=O)C[CH]c1ccco1 + formyl radical ([CH]=O),284
C-C,[CH2]C(=O)OC + O=C[CH]c1ccco1,268

COC(C=O)Cc1ccc(F)cc1

bond,radicals formed,enthalpy of homolysis (kJ/mol)
C-F,COC(C=O)Cc1cc[c]cc1 + fluorine atom ([F]),530
C-H,COC(C=O)Cc1c[c]c(F)cc1 + hydrogen atom ([H]),482
C-H,COC(C=O)Cc1[c]cc(F)cc1 + hydrogen atom ([H]),473
C-C,[CH2]C(C=O)OC + Fc1cc[c]cc1,435
C-H,[CH2]OC(C=O)Cc1ccc(F)cc1 + hydrogen atom ([H]),402
C-H,COC([CH]c1ccc(F)cc1)C=O + hydrogen atom ([H]),378
C-H,COC([C]=O)Cc1ccc(F)cc1 + hydrogen atom ([H]),371
C-O,methyl radical ([CH3]) + [O]C(C=O)Cc1ccc(F)cc1,349
C-H,CO[C](C=O)Cc1ccc(F)cc1 + hydrogen atom ([H]),340
C-C,CO[CH]Cc1ccc(F)cc1 + formyl radical ([CH]=O),326
C-O,methoxy radical (C[O]) + O=C[CH]Cc1ccc(F)cc1,316
C-C,CO[CH]C=O + [CH2]c1ccc(F)cc1,260

COCC(C=O)CC(=O)O

bond,radicals formed,enthalpy of homolysis (kJ/mol)
O-H,COCC(C=O)CC([O])=O + hydrogen atom ([H]),461
C-O,COCC(C=O)C[C]=O + hydroxyl radical ([OH]),460
C-H,[CH2]OCC(C=O)CC(=O)O + hydrogen atom ([H]),405
C-H,COCC([CH]C(=O)O)C=O + hydrogen atom ([H]),401
C-H,CO[CH]C(C=O)CC(=O)O + hydrogen atom ([H]),400
C-C,[CH2]C(C=O)COC + O=[C]O,397
C-H,COCC([C]=O)CC(=O)O + hydrogen atom ([H]),377
C-H,COC[C](C=O)CC(=O)O + hydrogen atom ([H]),375
C-O,methoxy radical (C[O]) + [CH2]C(C=O)CC(=O)O,361
C-O,methyl radical ([CH3]) + [O]CC(C=O)CC(=O)O,355
C-C,COC[CH]CC(=O)O + formyl radical ([CH]=O),351
C-C,COC[CH]C=O + [CH2]C(=O)O,328
C-C,[CH2]OC + O=C[CH]CC(=O)O,328

COCCC(C)C=O

bond,radicals formed,enthalpy of homolysis (kJ/mol)
C-H,[CH2]C(C=O)CCOC + hydrogen atom ([H]),425
C-H,COC[CH]C(C)C=O + hydrogen atom ([H]),420
C-H,[CH2]OCCC(C)C=O + hydrogen atom ([H]),402
C-H,CO[CH]CC(C)C=O + hydrogen atom ([H]),399
C-H,COCCC(C)[C]=O + hydrogen atom ([H]),373
C-C,[CH2]OC + [CH2]C(C)C=O,365
C-O,methoxy radical (C[O]) + [CH2]CC(C)C=O,363
C-H,COCC[C](C)C=O + hydrogen atom ([H]),360
C-O,methyl radical ([CH3]) + CC(C=O)CC[O],349
C-C,C[CH]CCOC + formyl radical ([CH]=O),346
C-C,COCC[CH]C=O + methyl radical ([CH3]),334
C-C,[CH2]COC + C[CH]C=O,334